Computed bond dissociation enthalpies (gas phase, 298.15 K, ±0.5 kcal/mol)

COC(C(N)=O)C(Cl)(C(C)C)C(S)COCNc1cnn[nH]1

bond	radicals formed	bond dissociation enthalpy (kcal/mol)
C-H	COC(C(N)=O)C(Cl)(C(C)C)C(S)COCNc1[c]nn[nH]1 + [H]	122.7
N-H	COC(C([NH])=O)C(Cl)(C(C)C)C(S)COCNc1cnn[nH]1 + [H]	118.2
C-N	COC(C(N)=O)C(Cl)(C(C)C)C(S)COC[NH] + [c]1cnn[nH]1	113.3
C-N	COC([C]=O)C(Cl)(C(C)C)C(S)COCNc1cnn[nH]1 + [NH2]	103.5
C-H	[CH2]C(C)C(Cl)(C(S)COCNc1cnn[nH]1)C(OC)C(N)=O + [H]	103.4
C-H	[CH2]OC(C(N)=O)C(Cl)(C(C)C)C(S)COCNc1cnn[nH]1 + [H]	101.5
C-H	COC(C(N)=O)C(Cl)(C(C)C)C(S)CO[CH]Nc1cnn[nH]1 + [H]	100.1
C-H	COC(C(N)=O)C(Cl)(C(C)C)C(S)[CH]OCNc1cnn[nH]1 + [H]	95.4
C-H	COC(C(N)=O)C(Cl)([C](C)C)C(S)COCNc1cnn[nH]1 + [H]	94.3
C-H	CO[C](C(N)=O)C(Cl)(C(C)C)C(S)COCNc1cnn[nH]1 + [H]	92.5
N-H	COC(C(N)=O)C(Cl)(C(C)C)C(S)COCNC1=CN=N[N]1 + [H]	91.2
S-H	COC(C(N)=O)C(Cl)(C(C)C)C([S])COCNc1cnn[nH]1 + [H]	90.4
C-O	[CH2]C(S)C(Cl)(C(C)C)C(OC)C(N)=O + [O]CNc1cnn[nH]1	87.9
N-H	COC(C(N)=O)C(Cl)(C(C)C)C(S)COC[N]c1cnn[nH]1 + [H]	87.7
C-O	COC(C(N)=O)C(Cl)(C(C)C)C(S)C[O] + [CH2]Nc1cnn[nH]1	87.6
C-O	[CH3] + CC(C)C(Cl)(C(S)COCNc1cnn[nH]1)C([O])C(N)=O	86.7
C-H	COC(C(N)=O)C(Cl)([C](S)COCNc1cnn[nH]1)C(C)C + [H]	86.1
C-C	C[CH]C(Cl)(C(S)COCNc1cnn[nH]1)C(OC)C(N)=O + [CH3]	84.8
C-O	C[O] + CC(C)C(Cl)([CH]C(N)=O)C(S)COCNc1cnn[nH]1	82.9
C-C	CO[CH]C(Cl)(C(C)C)C(S)COCNc1cnn[nH]1 + N[C]=O	81.6
C-C	COC(C(N)=O)C(Cl)([CH]S)C(C)C + [CH2]OCNc1cnn[nH]1	81.0
C-Cl	COC([C](C(C)C)C(S)COCNc1cnn[nH]1)C(N)=O + [Cl]	78.9
C-C	COC([C](Cl)C(S)COCNc1cnn[nH]1)C(N)=O + C[CH]C	77.1
C-C	COC([C](Cl)C(C)C)C(N)=O + S[CH]COCNc1cnn[nH]1	76.3
C-N	[CH2]OCC(S)C(Cl)(C(C)C)C(OC)C(N)=O + [NH]c1cnn[nH]1	75.6
C-C	CO[CH]C(N)=O + CC(C)[C](Cl)C(S)COCNc1cnn[nH]1	72.4
C-S	COC(C(N)=O)C(Cl)([CH]COCNc1cnn[nH]1)C(C)C + [SH]	70.9

COCC=CC(O)N(C)C

bond	radicals formed	bond dissociation enthalpy (kcal/mol)
C-H	COCC=[C]C(O)N(C)C + [H]	108.5
C-H	COC[C]=CC(O)N(C)C + [H]	108.5
O-H	COCC=CC([O])N(C)C + [H]	106.8
C-C	[CH2]OC + [CH]=CC(O)N(C)C	97.6
C-H	[CH2]OCC=CC(O)N(C)C + [H]	96.3
C-C	[CH]=CCOC + CN(C)[CH]O	96.2
C-H	[CH2]N(C)C(O)C=CCOC + [H]	94.4
C-O	[CH3] + CN(C)C(O)C=CC[O]	83.9
C-H	CO[CH]C=CC(O)N(C)C + [H]	80.8
C-N	C[N]C(O)C=CCOC + [CH3]	79.4
C-O	COCC=C[CH]N(C)C + [OH]	78.5
C-H	COCC=C[C](O)N(C)C + [H]	74.5
C-O	C[O] + [CH2]C=CC(O)N(C)C	70.6
C-N	COCC=C[CH]O + C[N]C	61.4

Oc1cccc(F)c1

bond	radicals formed	bond dissociation enthalpy (kcal/mol)
C-F	Oc1c[c]ccc1 + [F]	126.4
C-H	Oc1cc[c]c(F)c1 + [H]	116.2
C-H	Oc1[c]c(F)ccc1 + [H]	116.1
C-H	Oc1[c]ccc(F)c1 + [H]	114.1
C-H	Oc1c[c]cc(F)c1 + [H]	112.9
C-O	[OH] + Fc1c[c]ccc1	111.5
O-H	[O]c1cccc(F)c1 + [H]	88.3

CC(C)(C)CC(=O)C=CCC#N

bond	radicals formed	bond dissociation enthalpy (kcal/mol)
C-H	CC(C)(C)CC(=O)[C]=CCC#N + [H]	111.0
C-H	CC(C)(C)CC(=O)C=[C]CC#N + [H]	110.7
C-C	[CH2]C=CC(=O)CC(C)(C)C + [C]#N	102.4
C-H	[CH2]C(C)(C)CC(=O)C=CCC#N + [H]	102.3
C-C	CC(C)(C)C[C]=O + [CH]=CCC#N	96.1
C-C	[CH]=CC(=O)CC(C)(C)C + [CH2]C#N	93.9
C-H	CC(C)(C)[CH]C(=O)C=CCC#N + [H]	93.0
C-C	[CH3] + C[C](C)CC(=O)C=CCC#N	86.2
C-C	[CH2]C(C)(C)C + N#CCC=C[C]=O	84.4
C-C	C[C](C)C + [CH2]C(=O)C=CCC#N	80.0
C-H	CC(C)(C)CC(=O)C=C[CH]C#N + [H]	79.8

C#CCCC(N)O

bond	radicals formed	bond dissociation enthalpy (kcal/mol)
C-H	[C]#CCCC(N)O + [H]	133.0
C-C	[C]#C + [CH2]CC(N)O	125.6
O-H	C#CCCC(N)[O] + [H]	106.4
N-H	C#CCCC([NH])O + [H]	101.5
C-H	C#CC[CH]C(N)O + [H]	101.2
C-O	C#CCC[CH]N + [OH]	94.3
C-H	C#CCC[C](N)O + [H]	93.7
C-H	C#C[CH]CC(N)O + [H]	88.9
C-C	C#CC[CH2] + N[CH]O	88.0
C-N	C#CCC[CH]O + [NH2]	87.8
C-C	C#C[CH2] + [CH2]C(N)O	79.8

CSC(O)C(=O)OCF

bond	radicals formed	bond dissociation enthalpy (kcal/mol)
C-F	[CH2]OC(=O)C(O)SC + [F]	114.9
O-H	CSC([O])C(=O)OCF + [H]	105.3
C-H	CSC(O)C(=O)O[CH]F + [H]	102.8
C-H	[CH2]SC(O)C(=O)OCF + [H]	95.5
C-O	CSC(O)[C]=O + [O]CF	95.3
C-O	CSC(O)C([O])=O + [CH2]F	90.4
C-C	CS[CH]O + O=[C]OCF	85.4
C-O	CS[CH]C(=O)OCF + [OH]	80.7
C-H	CS[C](O)C(=O)OCF + [H]	80.3
C-S	[CH3] + O=C(OCF)C(O)[S]	76.2
C-S	C[S] + O=C([CH]O)OCF	57.5

CC(=O)NC1COC(C2CC2)C1

bond	radicals formed	bond dissociation enthalpy (kcal/mol)
C-H	CC(=O)NC1COC(C2[CH]C2)C1 + [H]	109.2
N-H	CC(=O)[N]C1COC(C2CC2)C1 + [H]	107.2
C-H	CC(=O)NC1COC([C]2CC2)C1 + [H]	107.0
C-H	CC(=O)NC1[CH]C(C2CC2)OC1 + [H]	99.1
C-H	[CH2]C(=O)NC1COC(C2CC2)C1 + [H]	98.6
C-N	C[C]=O + [NH]C1COC(C2CC2)C1	96.4
C-C	CC(=O)NC1C[CH]OC1 + [CH]1CC1	95.1
C-N	CC([NH])=O + [CH]1COC(C2CC2)C1	94.8
C-H	CC(=O)N[C]1COC(C2CC2)C1 + [H]	94.1
C-H	CC(=O)NC1[CH]OC(C2CC2)C1 + [H]	93.4
C-H	CC(=O)NC1CO[C](C2CC2)C1 + [H]	91.2
C-C	[CH3] + O=[C]NC1COC(C2CC2)C1	88.4